Calculated positions (Å), a molecule relaxed and distorted. Atoms in the order of the SMILES, hydrogens last

CO/C(C[N+](=O)[O-])=N/CC(=O)O:

739.7 kJ/mol higher:
20
positions
C 1.006 -0.563 -2.816
O 0.750 -1.082 -1.490
C 0.339 -0.422 -0.479
C 0.243 -1.152 0.990
N 1.800 -1.641 1.043
O 2.668 -0.925 1.046
O 1.795 -2.874 1.233
N 0.072 0.741 -0.582
C -0.472 1.526 0.483
C -1.811 1.093 1.028
O -2.213 0.144 0.787
O -2.594 2.116 1.501
H 1.165 -1.279 -3.403
H -0.115 -0.135 -3.178
H 1.547 0.473 -2.585
H 0.199 -0.626 1.783
H -0.275 -2.140 0.632
H -0.806 2.896 0.292
H 0.117 1.629 1.422
H -3.192 1.834 1.927

Relaxed:
20
positions
C 0.926 -0.353 -2.708
O 0.795 -1.054 -1.469
C 0.338 -0.334 -0.439
C 0.305 -1.203 0.789
N 1.678 -1.743 1.046
O 2.577 -0.921 1.125
O 1.798 -2.947 1.188
N -0.002 0.877 -0.573
C -0.495 1.611 0.564
C -1.874 1.165 0.999
O -2.336 0.068 0.825
O -2.519 2.143 1.654
H 1.324 -1.080 -3.406
H -0.043 0.014 -3.036
H 1.605 0.488 -2.593
H 0.031 -0.650 1.679
H -0.357 -2.048 0.649
H -0.541 2.668 0.315
H 0.154 1.526 1.443
H -3.363 1.775 1.944